Relaxed molecules, calculated positions (bohr). Atoms in no particular order

26
C8H15O2P
H -3.892 1.011 -2.506
H 3.915 -0.570 -0.854
H -3.591 4.354 1.072
O 2.919 -0.395 4.405
C 0.477 0.754 0.839
C 1.277 -3.591 -1.446
H 0.939 -2.956 -3.377
C 2.278 -1.390 0.115
C -2.323 1.788 -3.597
C 3.265 -2.253 2.676
H 0.450 2.574 4.580
H 3.233 3.133 2.777
C -1.097 -4.813 -0.373
H 2.782 -4.995 -1.536
C -2.002 5.368 0.235
H -2.735 6.818 -1.029
H -1.584 -6.495 -1.452
H -0.811 -5.383 1.584
H -2.716 -3.542 -0.447
H -3.054 3.224 -4.878
C 1.759 1.757 3.224
H -1.366 -0.025 1.359
P 0.081 3.250 -1.566
O 4.220 -4.232 3.199
H -0.944 6.314 1.726
H -1.489 0.294 -4.739

Bonds of each atom but hydrogen, with their lengths:
O4: C10 2.562, C21 2.715
C5: C8 2.892, C21 2.888, H22 2.067, P23 3.489
C6: H7 2.061, C8 2.878, C13 2.878, H14 2.060
C8: H2 2.072, C5 2.892, C6 2.878, C10 2.877
C9: H1 2.063, H20 2.058, P23 3.470, H26 2.057
C10: O4 2.562, C8 2.877, O24 2.259
C13: C6 2.878, H17 2.057, H18 2.058, H19 2.060
C15: H3 2.062, H16 2.059, P23 3.474, H25 2.058
C21: O4 2.715, C5 2.888, H11 2.054, H12 2.065
P23: C5 3.489, C9 3.470, C15 3.474
O24: C10 2.259

Double bond: C10=O24

SMILES: CC[C@@H]1C(=O)OC[C@H]1P(C)C

Atoms in the order of the SMILES: C13, C6, C8, C10, O24, O4, C21, C5, P23, C15, C9

17
C3H7NO5Si
N 0.089 0.187 4.087
C 1.900 -1.928 -1.702
O 4.163 -2.904 -2.285
H -3.606 -0.049 -3.074
H -3.666 1.276 4.379
H 2.879 1.934 -1.808
H -3.041 -1.299 2.261
H 4.233 -4.559 -1.516
H -2.141 4.290 -3.258
Si -1.781 1.803 -2.080
O -2.345 2.321 0.945
O 1.945 1.152 3.139
O 0.352 -3.080 -0.475
H 1.935 0.708 -4.731
O 0.052 -1.126 5.976
C -2.477 0.589 2.853
C 1.508 0.685 -2.711

Bonds of each atom but hydrogen, with their lengths:
N1: O12 2.297, O15 2.301, C16 2.876
C2: O3 2.533, O13 2.287, C17 2.828
O3: C2 2.533, H8 1.826
Si10: H4 2.784, H9 2.775, O11 3.120, C17 3.531
O11: Si10 3.120, C16 2.580
O12: N1 2.297
O13: C2 2.287
O15: N1 2.301
C16: N1 2.876, H5 2.053, H7 2.057, O11 2.580
C17: C2 2.828, H6 2.063, Si10 3.531, H14 2.065

Double bonds: N1=O12, C2=O13

SMILES: O=C(O)C[SiH2]OC[N+](=O)[O-]

Atoms in the order of the SMILES: O13, C2, O3, C17, Si10, O11, C16, N1, O12, O15

19
C6H10O3
H -0.820 -4.020 2.852
H -1.423 2.408 -0.407
H -4.559 -4.798 -2.508
H 1.151 -0.085 4.119
H 1.290 3.854 -3.942
O -4.664 -1.147 -0.281
H 4.250 1.664 0.626
C 0.131 2.224 0.932
H 0.237 3.984 2.005
C 2.861 2.881 -3.066
O 2.464 0.240 -2.646
C 2.553 1.904 -0.503
C -0.666 -2.510 1.455
O -3.014 -4.831 -1.539
H 4.723 3.369 -3.754
C -2.982 -2.677 -0.178
C -0.391 0.044 2.750
H 0.961 -2.962 0.280
H -2.108 0.450 3.809

Bonds of each atom but hydrogen, with their lengths:
O6: C16 2.276
C8: H2 2.060, H9 2.064, C12 2.833, C17 2.886
C10: H5 2.045, O11 2.703, C12 2.760, H15 2.044
O11: C10 2.703, C12 2.715
C12: H7 2.052, C8 2.833, C10 2.760, O11 2.715
C13: H1 2.063, C16 2.839, C17 2.877, H18 2.057
O14: H3 1.824, C16 2.548
C16: O6 2.276, C13 2.839, O14 2.548
C17: H4 2.066, C8 2.886, C13 2.877, H19 2.058

Double bond: O6=C16

SMILES: O=C(O)CCC[C@@H]1CO1

Atoms in the order of the SMILES: O6, C16, O14, C13, C17, C8, C12, C10, O11

18
C4H8N2O4
N 2.176 0.249 3.244
H 0.861 2.581 -3.030
H 2.354 0.011 -4.636
C 3.238 1.855 1.094
O 2.038 1.345 5.263
O 1.572 -1.932 2.842
H 1.903 3.415 0.941
H -3.494 -2.923 1.917
H -4.597 -3.470 -1.193
C -4.275 -2.026 0.233
H -6.043 -1.113 0.728
O 3.559 0.519 -1.099
H -0.348 -2.794 -2.373
O -2.512 2.139 0.036
H 5.057 2.474 1.808
C -2.426 -0.057 -0.643
N -0.587 -0.913 -2.263
C 1.529 0.643 -2.869

Bonds of each atom but hydrogen, with their lengths:
N1: C4 2.886, O5 2.301, O6 2.299
C4: N1 2.886, H7 2.059, O12 2.588, H15 2.050
O5: N1 2.301
O6: N1 2.299
C10: H8 2.062, H9 2.055, H11 2.050, C16 2.840
O12: C4 2.588, C18 2.696
O14: C16 2.300
C16: C10 2.840, O14 2.300, N17 2.596
N17: H13 1.899, C16 2.596, C18 2.696
C18: H2 2.056, H3 2.050, O12 2.696, N17 2.696

Double bonds: N1=O6, O14=C16

SMILES: CC(=O)NCOC[N+](=O)[O-]

Atoms in the order of the SMILES: C10, C16, O14, N17, C18, O12, C4, N1, O6, O5